# Calculated tautomers (isolated molecules, 298.15 K, ±3 kJ/mol)

tautomer A: tautomer B; ΔH (A to B) (kJ/mol); ΔG (A to B) (kJ/mol)
NCc1cc(C(=O)N(CCO)C2Cc3ncncc3N2)c[nH]1: NCC1=CC(=C(O)N(CCO)C2Cc3ncncc3N2)C=N1; 127.6; 125.7
NCc1cc(C(=O)N(CCO)C2Cc3ncncc3N2)c[nH]1: NCC1=CC(C(=O)N(CCO)C2Cc3ncncc3N2)C=N1; 87.8; 87.5
COC(=O)CS(=O)(=O)NCC#N: COC(O)=CS(=O)(=O)NCC#N; 73.8; 75.0
CC(C)(C)C(CO)NC(=O)c1ccccc1: CC(C)(C)C(CO)N=C(O)c1ccccc1; 44.9; 41.2